# Computed conformers (gas phase, atoms numbered as in the SMILES, hydrogens last, ±0.1 kcal/mol)

## CS(=O)(=O)CCC(=O)O

conformer	shape	relative energy (kcal/mol)
1	C1-S2-C5-C6 -105°; S2-C5-C6-C7 72°; C5-C6-C7-O8 12°; C6-C7-O9-H17 -179°	0.00
2	C1-S2-C5-C6 83°; S2-C5-C6-C7 -85°; C5-C6-C7-O8 -4°; C6-C7-O9-H17 179°	0.09
3	C1-S2-C5-C6 -180°; S2-C5-C6-C7 -180°; C5-C6-C7-O8 0°; C6-C7-O9-H17 -180°	0.10
4	C1-S2-C5-C6 72°; S2-C5-C6-C7 176°; C5-C6-C7-O8 1°; C6-C7-O9-H17 180°	1.11
5	C1-S2-C5-C6 165°; S2-C5-C6-C7 -85°; C5-C6-C7-O8 -28°; C6-C7-O9-H17 178°	1.12

## COC(=O)c1ccccc1S(C)(=O)=O

conformer	shape	relative energy (kcal/mol)
1	C1-O2-C3-O4 4°; O2-C3-C5-C6 -58°; C9-C10-S11-C12 -103°	0.00
2	C1-O2-C3-O4 -11°; O2-C3-C5-C6 126°; C9-C10-S11-C12 34°	4.66
3	C1-O2-C3-O4 -166°; O2-C3-C5-C6 75°; C9-C10-S11-C12 103°	5.46